# Geometry, computed (gas phase, Å, at the energy minimum)

## CC[C@@H]1C[C@@H](c2ccccc2)CCC1=O, C14H18O

33
CC[C@@H]1C[C@@H](c2ccccc2)CCC1=O C14H18O
C 2.048 -0.475 3.640
C 1.688 -0.044 2.226
C 1.017 -1.161 1.415
C 0.784 -0.757 -0.047
C -0.337 0.274 -0.217
C -0.505 0.672 -1.662
C -0.881 -0.260 -2.633
C -1.022 0.117 -3.963
C -0.788 1.433 -4.348
C -0.415 2.369 -3.392
C -0.277 1.987 -2.061
C -1.633 -0.269 0.389
C -1.449 -0.616 1.868
C -0.293 -1.572 2.057
O -0.410 -2.608 2.677
H 2.726 -1.328 3.622
H 1.164 -0.776 4.203
H 2.535 0.333 4.183
H 1.044 0.837 2.261
H 2.589 0.257 1.688
H 1.665 -2.039 1.451
H 1.714 -0.366 -0.466
H 0.527 -1.647 -0.628
H -0.063 1.178 0.334
H -1.062 -1.289 -2.353
H -1.313 -0.618 -4.701
H -0.896 1.725 -5.383
H -0.229 3.395 -3.679
H 0.016 2.721 -1.320
H -2.434 0.462 0.273
H -1.939 -1.165 -0.157
H -2.341 -1.067 2.297
H -1.230 0.300 2.426

Rotational constants (GHz): 1.425, 0.303, 0.280

## NCc1cc(C#Cc2ccc3ccccc3c2)cs1, C17H13NS

32
NCc1cc(C#Cc2ccc3ccccc3c2)cs1 C17H13NS
N -2.315 -2.657 -6.059
C -3.080 -2.048 -4.973
C -2.546 -2.278 -3.588
C -1.886 -1.394 -2.786
C -1.465 -1.963 -1.542
C -0.765 -1.245 -0.535
C -0.170 -0.615 0.312
C 0.526 0.103 1.329
C 0.877 -0.557 2.539
C 1.540 0.116 3.528
C 1.893 1.480 3.372
C 2.579 2.197 4.381
C 2.908 3.517 4.200
C 2.564 4.178 3.000
C 1.899 3.507 2.007
C 1.547 2.143 2.167
C 0.861 1.430 1.157
C -1.825 -3.284 -1.440
S -2.663 -3.820 -2.827
H -2.318 -3.664 -5.963
H -1.346 -2.369 -5.995
H -4.105 -2.410 -5.045
H -3.113 -0.972 -5.141
H -1.702 -0.365 -3.060
H 0.610 -1.596 2.661
H 1.804 -0.390 4.447
H 2.841 1.686 5.298
H 3.432 4.056 4.976
H 2.829 5.217 2.868
H 1.634 4.010 1.086
H 0.595 1.936 0.238
H -1.638 -3.949 -0.614

Rotational constants (GHz): 1.204, 0.101, 0.094

## CP(C)c1cccc2nnncc12, C9H10N3P

23
CP(C)c1cccc2nnncc12 C9H10N3P
C 1.528 2.069 -0.289
P 0.286 1.604 0.988
C 1.427 1.207 2.365
C -0.145 -0.069 0.375
C 0.306 -1.241 0.947
C -0.064 -2.511 0.446
C -0.887 -2.627 -0.643
C -1.378 -1.449 -1.243
N -2.200 -1.577 -2.333
N -2.687 -0.539 -2.912
N -2.433 0.724 -2.452
C -1.644 0.884 -1.418
C -1.030 -0.190 -0.737
H 1.039 2.228 -1.249
H 2.294 1.302 -0.403
H 1.997 3.006 0.009
H 1.830 2.150 2.732
H 0.885 0.737 3.183
H 2.257 0.569 2.059
H 0.967 -1.206 1.800
H 0.323 -3.397 0.929
H -1.175 -3.582 -1.058
H -1.498 1.908 -1.097

Rotational constants (GHz): 1.254, 0.565, 0.416